# Calculated conformers (gas phase, atoms numbered as in the SMILES, hydrogens last, ±0.1 kcal/mol)

## O/N=C\c1ncno1

conformer: shape, energy above the lowest (kcal/mol)
- 1: H9-O1-N2-C3 0°; N2-C3-C4-N5 0°; hydrogen bond O1-H···N5 1.83 Å, 0.00
- 2: H9-O1-N2-C3 180°; N2-C3-C4-N5 -179°, 1.30
- 3: H9-O1-N2-C3 -180°; N2-C3-C4-N5 1°, 2.27

## O/N=C\c1ncon1

- 1: H9-O1-N2-C3 -1°; N2-C3-C4-N5 1°; hydrogen bond O1-H···N5 1.86 Å, 0.00
- 2: H9-O1-N2-C3 0°; N2-C3-C4-N5 -180°; hydrogen bond O1-H···N8 1.84 Å, 0.08
- 3: H9-O1-N2-C3 180°; N2-C3-C4-N5 -179°, 0.33
- 4: H9-O1-N2-C3 -180°; N2-C3-C4-N5 0°, 1.16

## O/N=C/c1nnc(CCl)c2cncnc12

- 1: H16-O1-N2-C3 -180°; N2-C3-C4-N5 0°; N6-C7-C8-Cl9 -113°, 0.00
- 2: H16-O1-N2-C3 180°; N2-C3-C4-N5 -169°; N6-C7-C8-Cl9 112°, 0.28
- 3: H16-O1-N2-C3 180°; N2-C3-C4-N5 0°; N6-C7-C8-Cl9 -1°, 4.47
- 4: H16-O1-N2-C3 180°; N2-C3-C4-N5 179°; N6-C7-C8-Cl9 2°, 4.57

## O/N=C/c1nnc(S[C@H](F)N(O)c2nnsn2)c(S)n1

- 1: H21-O1-N2-C3 180°; N2-C3-C4-N5 180°; N6-C7-S8-C9 2°; C7-S8-C9-F10 -157°; S8-C9-N11-O12 63°, 0.00
- 2: H21-O1-N2-C3 180°; N2-C3-C4-N5 -1°; N6-C7-S8-C9 -70°; C7-S8-C9-F10 168°; S8-C9-N11-O12 56°; hydrogen bond O12-H···N6 2.01 Å, 0.70
- 3: H21-O1-N2-C3 180°; N2-C3-C4-N5 -2°; N6-C7-S8-C9 39°; C7-S8-C9-F10 53°; S8-C9-N11-O12 84°; hydrogen bond O12-H···N6 1.79 Å, 1.63
- 4: H21-O1-N2-C3 180°; N2-C3-C4-N5 179°; N6-C7-S8-C9 102°; C7-S8-C9-F10 -76°; S8-C9-N11-O12 45°, 1.94
- 5: H21-O1-N2-C3 -180°; N2-C3-C4-N5 -4°; N6-C7-S8-C9 -13°; C7-S8-C9-F10 -84°; S8-C9-N11-O12 57°, 1.94

## O/N=C\c1nnc(S[C@H](F)N(O)c2nnsn2)c(S)n1

- 1: H21-O1-N2-C3 0°; N2-C3-C4-N5 -180°; N6-C7-S8-C9 -10°; C7-S8-C9-F10 -82°; S8-C9-N11-O12 57°; hydrogen bond O1-H···N20 1.81 Å, 0.00
- 2: H21-O1-N2-C3 -180°; N2-C3-C4-N5 179°; N6-C7-S8-C9 -5°; C7-S8-C9-F10 -84°; S8-C9-N11-O12 57°, 1.32
- 3: H21-O1-N2-C3 -178°; N2-C3-C4-N5 -18°; N6-C7-S8-C9 -11°; C7-S8-C9-F10 -86°; S8-C9-N11-O12 56°, 2.46
- 4: H21-O1-N2-C3 0°; N2-C3-C4-N5 -179°; N6-C7-S8-C9 63°; C7-S8-C9-F10 -178°; S8-C9-N11-O12 -92°; hydrogen bond O1-H···N20 1.80 Å, 3.24

## O/N=C\c1nnc2nnnc(B(O)O)c2n1

- 1: H17-O1-N2-C3 0°; N2-C3-C4-N5 0°; N10-C11-B12-O13 180°; C11-B12-O13-H19 0°; C11-B12-O14-H20 180°; hydrogen bond O1-H···N5 1.79 Å; hydrogen bond O13-H···N16 2.00 Å, 0.00
- 2: H17-O1-N2-C3 -179°; N2-C3-C4-N5 -6°; N10-C11-B12-O13 1°; C11-B12-O13-H19 0°; C11-B12-O14-H20 180°; hydrogen bond O13-H···N10 2.19 Å, 2.15
- 3: H17-O1-N2-C3 0°; N2-C3-C4-N5 -180°; N10-C11-B12-O13 -2°; C11-B12-O13-H19 180°; C11-B12-O14-H20 -180°; hydrogen bond O1-H···N16 1.76 Å, 4.45
- 4: H17-O1-N2-C3 179°; N2-C3-C4-N5 -176°; N10-C11-B12-O13 90°; C11-B12-O13-H19 -179°; C11-B12-O14-H20 179°, 6.88